**Calculated tautomers (isolated molecules, 298.15 K, ±0.018 eV)**

{"tautomer_a": "CP(C)COCC=O", "tautomer_b": "CP(C)COC=CO", "delta_h_a_to_b_ev": 0.224, "delta_g_a_to_b_ev": 0.244}
{"tautomer_a": "CS(=O)(=O)COCC=O", "tautomer_b": "CS(=O)(=O)COC=CO", "delta_h_a_to_b_ev": 0.216, "delta_g_a_to_b_ev": 0.236}
{"tautomer_a": "CSCOCC(=O)O", "tautomer_b": "CSCOC=C(O)O", "delta_h_a_to_b_ev": 1.115, "delta_g_a_to_b_ev": 1.089}
{"tautomer_a": "CSCOCNC(C)=O", "tautomer_b": "C=C(O)NCOCSC", "delta_h_a_to_b_ev": 1.051, "delta_g_a_to_b_ev": 1.075}
{"tautomer_a": "CSCOCNC(C)=O", "tautomer_b": "CSCOCN=C(C)O", "delta_h_a_to_b_ev": 0.516, "delta_g_a_to_b_ev": 0.527}
{"tautomer_a": "N#CCOC[N+](=O)[O-]", "tautomer_b": "N#CCOC=[N+]([O-])O", "delta_h_a_to_b_ev": 0.623, "delta_g_a_to_b_ev": 0.613}
{"tautomer_a": "NC(=O)COCC(=O)O", "tautomer_b": "NC(O)=COC=C(O)O", "delta_h_a_to_b_ev": 2.149, "delta_g_a_to_b_ev": 2.102}
{"tautomer_a": "NC(=O)COCC(=O)O", "tautomer_b": "NC(=O)COC=C(O)O", "delta_h_a_to_b_ev": 0.962, "delta_g_a_to_b_ev": 0.969}
{"tautomer_a": "NC(=O)COCC(=O)O", "tautomer_b": "NC(O)=COCC(=O)O", "delta_h_a_to_b_ev": 0.946, "delta_g_a_to_b_ev": 0.949}
{"tautomer_a": "NC(=O)COCC(=O)O", "tautomer_b": "N=C(O)COC=C(O)O", "delta_h_a_to_b_ev": 1.581, "delta_g_a_to_b_ev": 1.553}